## Tautomeric equilibria, computed (gas phase, 298.15 K, ±0.02 eV)

tautomer A: tautomer B | ΔH (A to B) (eV) | ΔG (A to B) (eV) | B at equilibrium (%)
C=C(O)N=CCC(=O)OCCCl: CC(=O)NC=CC(=O)OCCCl | -1.329 | -1.331 | >99
CC(O)=NC=CC(=O)OCCCl: CC(=O)NC=CC(=O)OCCCl | -0.732 | -0.716 | >99
C=C(O)NC=CC(=O)OCCCl: CC(=O)NC=CC(=O)OCCCl | -1.167 | -1.174 | >99
C=C(O)N=CC=C(O)OCCCl: CC(=O)NC=CC(=O)OCCCl | -1.679 | -1.733 | >99
CCC1CC(C#N)CC=C1O: CCC1CC(C#N)CCC1=O | -0.437 | -0.429 | >99
CCC1=C(O)CCC(C#N)C1: CCC1CC(C#N)CCC1=O | -0.377 | -0.357 | >99
CS(=O)(=O)c1cccc(C(O)=NCF)c1: CS(=O)(=O)c1cccc(C(=O)NCF)c1 | -0.486 | -0.496 | >99
COC(O)=C(C=O)CSC: COC(=O)C(C=O)CSC | -0.186 | -0.216 | >99
COC(=O)C(=CO)CSC: COC(=O)C(C=O)CSC | 0.181 | 0.153 | <1
C=CC1C=C(O)N(C(=O)OC)C1: C=CC1CC(=O)N(C(=O)OC)C1 | -0.655 | -0.645 | >99
N#CCOC(O)=C(O)C=O: N#CCOC(=O)C(O)C=O | -0.461 | -0.468 | >99
N#CCOC(=O)C(=O)CO: N#CCOC(=O)C(O)C=O | -0.051 | -0.031 | 77
N#CCOC(=O)C(O)=CO: N#CCOC(=O)C(O)C=O | 0.130 | 0.120 | <1
N#CCOC(O)C(=O)C=O: N#CCOC(=O)C(O)C=O | -0.697 | -0.681 | >99
CC(C)=C1NC=CC(=O)N1: CC(C)c1nccc(O)n1 | -0.636 | -0.554 | >99
CC(C)=C1N=CC=C(O)N1: CC(C)c1nccc(O)n1 | -1.236 | -1.181 | >99
CC(C)c1nccc(=O)[nH]1: CC(C)c1nccc(O)n1 | 0.051 | 0.054 | 11
C=C(O)NCC(CO)c1cccs1: CC(=O)NCC(CO)c1cccs1 | -1.284 | -1.263 | >99
CC(O)=NCC(CO)c1cccs1: CC(=O)NCC(CO)c1cccs1 | -0.672 | -0.700 | >99